Calculated tautomeric equilibria (isolated molecules, 298.15 K, ±0.009 to 0.03 eV)

tautomer A,tautomer B,ΔH (A to B) (eV),ΔG (A to B) (eV)
C=C(O)NCCc1ccccc1,CC(=O)NCCc1ccccc1,-1.075,-1.117
CC(O)=NCCc1ccccc1,CC(=O)NCCc1ccccc1,-0.598,-0.642
COP(=O)(OC)C(C)CN=C(C)O,COP(=O)(OC)C(C)CNC(C)=O,-0.499,-0.595
C=C(O)NCC(C)P(=O)(OC)OC,COP(=O)(OC)C(C)CNC(C)=O,-1.093,-1.171
CC(C)c1ccc2[nH]c(S)nc2c1,CC(C)c1ccc2nc(S)[nH]c2c1,-0.004,-0.005
CC(C)c1ccc2[nH]c(=S)[nH]c2c1,CC(C)c1ccc2nc(S)[nH]c2c1,0.377,0.350
CN(C)C1=C(O)OC(Cc2ccccc2)C1,CN(C)C1CC(Cc2ccccc2)OC1=O,-0.947,-0.930
FC(F)(F)OCOC(S)=CC1CC1,FC(F)(F)OCOC(=S)CC1CC1,-0.511,-0.481
C=C(O)OC1CCC(Oc2ccccc2)CC1,CC(=O)OC1CCC(Oc2ccccc2)CC1,-1.147,-1.179
C=CCC=C(O)OC(O)=CCCO,C=CCCC(=O)OC(=O)CCCO,-1.753,-1.750
C=CCCC(=O)OC(O)=CCCO,C=CCCC(=O)OC(=O)CCCO,-0.773,-0.757
C=CCC=C(O)OC(=O)CCCO,C=CCCC(=O)OC(=O)CCCO,-0.828,-0.785
CCCNC(O)=Cc1ccccc1,CCCNC(=O)Cc1ccccc1,-0.962,-0.973
CCCN=C(O)Cc1ccccc1,CCCNC(=O)Cc1ccccc1,-0.637,-0.660
O=Cc1cccc(NC=[N+]([O-])O)c1,O=Cc1cccc(NC[N+](=O)[O-])c1,-0.448,-0.413
OC=CS,OCC=S,0.237,0.241
O=CCS,OCC=S,0.423,0.452
COC(=O)C=CC(O)=CBr,COC(=O)C=CC(=O)CBr,-0.135,-0.160
C=C(O)CCCC(Cl)C=C(O)O,CC(=O)CCCC(Cl)CC(=O)O,-1.547,-1.598
CC(=O)CCCC(Cl)C=C(O)O,CC(=O)CCCC(Cl)CC(=O)O,-1.033,-1.044
CC(O)=CCCC(Cl)CC(=O)O,CC(=O)CCCC(Cl)CC(=O)O,-0.478,-0.553
CC(O)=CCCC(Cl)C=C(O)O,CC(=O)CCCC(Cl)CC(=O)O,-1.421,-1.490